# Calculated conformers of C=C[C@@H](CC(C)=O)OC(=O)C[SiH3] (gas phase, atoms numbered as in the SMILES, hydrogens last, machine-learned potential, ±0.004 eV)

conformer: shape | relative energy (eV)
1: C1-C2-C3-C4 4°; C2-C3-C4-C5 -176°; C3-C4-C5-C6 -164°; C2-C3-O8-C9 89°; C3-O8-C9-O10 -8° | 0.000
2: C1-C2-C3-C4 115°; C2-C3-C4-C5 177°; C3-C4-C5-C6 84°; C2-C3-O8-C9 148°; C3-O8-C9-O10 -3° | 0.009
3: C1-C2-C3-C4 127°; C2-C3-C4-C5 -174°; C3-C4-C5-C6 -164°; C2-C3-O8-C9 87°; C3-O8-C9-O10 -2° | 0.046
4: C1-C2-C3-C4 -119°; C2-C3-C4-C5 -180°; C3-C4-C5-C6 84°; C2-C3-O8-C9 147°; C3-O8-C9-O10 -6° | 0.046
5: C1-C2-C3-C4 118°; C2-C3-C4-C5 50°; C3-C4-C5-C6 81°; C2-C3-O8-C9 151°; C3-O8-C9-O10 3° | 0.077